# Calculated reaction enthalpies from bond strengths (gas phase, 298.15 K, bond dissociation enthalpies in kcal/mol, from a machine-learned potential, ±0.5 kcal/mol)

CN(C)N1CCOC(O)C1 + O → OC1CN(O)CCO1 + CNC: ΔH 20.4 kcal/mol
  broken: N-N in CN(C)N1CCOC(O)C1 58.9, O-H in O 118.6
  formed: N-O in OC1CN(O)CCO1 63.3, N-H in CNC 93.8